**Calculated tautomers (gas phase, 298.15 K, machine-learned potential, ±0.5 kcal/mol)**

tautomer A	tautomer B	ΔH (A to B) (kcal/mol)	ΔG (A to B) (kcal/mol)	B at equilibrium (%)
N=C(O)CNc1ccccc1	NC(=O)CNc1ccccc1	-12.2	-12.3	>99
NC(O)C=Nc1ccccc1	NC(=O)CNc1ccccc1	-21.6	-21.5	>99
NC(O)=CNc1ccccc1	NC(=O)CNc1ccccc1	-20.7	-20.7	>99